**Calculated acidities (gas phase, 298.15 K, machine-learned potential, ±1.8 kJ/mol)**

C=CBCC#N

ion formed	atom	deprotonation enthalpy (kJ/mol)
C=CB[CH-]C#N	C	1396.1

OCN1CCCO1

ion formed	atom	deprotonation enthalpy (kJ/mol)
[O-]CN1CCCO1	O	1533.3